## Calculated conformers (gas phase, atoms numbered as in the SMILES, hydrogens last, ±0.1 kcal/mol)

### C=CC/C=C\[C@@H](C=O)P(C)C

{"conformer": "1", "shape": "C1-C2-C3-C4 123°; C2-C3-C4-C5 -94°; C4-C5-C6-C7 140°; C5-C6-C7-O8 23°; C5-C6-P9-C10 58°", "energy_above_the_lowest_kcal_per_mol": 0.00}
{"conformer": "2", "shape": "C1-C2-C3-C4 -117°; C2-C3-C4-C5 -106°; C4-C5-C6-C7 157°; C5-C6-C7-O8 30°; C5-C6-P9-C10 -61°", "energy_above_the_lowest_kcal_per_mol": 0.14}
{"conformer": "3", "shape": "C1-C2-C3-C4 115°; C2-C3-C4-C5 114°; C4-C5-C6-C7 158°; C5-C6-C7-O8 -150°; C5-C6-P9-C10 -176°", "energy_above_the_lowest_kcal_per_mol": 0.18}
{"conformer": "4", "shape": "C1-C2-C3-C4 -10°; C2-C3-C4-C5 86°; C4-C5-C6-C7 119°; C5-C6-C7-O8 -150°; C5-C6-P9-C10 -82°", "energy_above_the_lowest_kcal_per_mol": 0.54}
{"conformer": "5", "shape": "C1-C2-C3-C4 120°; C2-C3-C4-C5 -103°; C4-C5-C6-C7 131°; C5-C6-C7-O8 -144°; C5-C6-P9-C10 170°", "energy_above_the_lowest_kcal_per_mol": 0.59}

### C=CC/C=C/[C@@H](C=O)c1ccc(C)cc1

{"conformer": "1", "shape": "C1-C2-C3-C4 117°; C2-C3-C4-C5 119°; C4-C5-C6-C7 124°; C5-C6-C7-O8 9°; C5-C6-C9-C10 109°", "energy_above_the_lowest_kcal_per_mol": 0.00}
{"conformer": "2", "shape": "C1-C2-C3-C4 -117°; C2-C3-C4-C5 -119°; C4-C5-C6-C7 122°; C5-C6-C7-O8 7°; C5-C6-C9-C10 -73°", "energy_above_the_lowest_kcal_per_mol": 0.04}
{"conformer": "3", "shape": "C1-C2-C3-C4 12°; C2-C3-C4-C5 -114°; C4-C5-C6-C7 127°; C5-C6-C7-O8 8°; C5-C6-C9-C10 109°", "energy_above_the_lowest_kcal_per_mol": 0.06}
{"conformer": "4", "shape": "C1-C2-C3-C4 12°; C2-C3-C4-C5 -112°; C4-C5-C6-C7 129°; C5-C6-C7-O8 9°; C5-C6-C9-C10 110°", "energy_above_the_lowest_kcal_per_mol": 0.07}
{"conformer": "5", "shape": "C1-C2-C3-C4 -118°; C2-C3-C4-C5 12°; C4-C5-C6-C7 124°; C5-C6-C7-O8 7°; C5-C6-C9-C10 -68°", "energy_above_the_lowest_kcal_per_mol": 0.19}

### C=CC/C=C\[C@@H](C=O)c1ccc(C)cc1

{"conformer": "1", "shape": "C1-C2-C3-C4 117°; C2-C3-C4-C5 103°; C4-C5-C6-C7 173°; C5-C6-C7-O8 5°; C5-C6-C9-C10 129°", "energy_above_the_lowest_kcal_per_mol": 0.00}
{"conformer": "2", "shape": "C1-C2-C3-C4 -9°; C2-C3-C4-C5 90°; C4-C5-C6-C7 121°; C5-C6-C7-O8 4°; C5-C6-C9-C10 -73°", "energy_above_the_lowest_kcal_per_mol": 0.45}
{"conformer": "3", "shape": "C1-C2-C3-C4 -12°; C2-C3-C4-C5 95°; C4-C5-C6-C7 124°; C5-C6-C7-O8 5°; C5-C6-C9-C10 103°", "energy_above_the_lowest_kcal_per_mol": 0.46}
{"conformer": "4", "shape": "C1-C2-C3-C4 -12°; C2-C3-C4-C5 96°; C4-C5-C6-C7 134°; C5-C6-C7-O8 6°; C5-C6-C9-C10 -70°", "energy_above_the_lowest_kcal_per_mol": 0.49}
{"conformer": "5", "shape": "C1-C2-C3-C4 8°; C2-C3-C4-C5 -84°; C4-C5-C6-C7 133°; C5-C6-C7-O8 3°; C5-C6-C9-C10 -64°", "energy_above_the_lowest_kcal_per_mol": 0.54}